## Enthalpies of homolysis, calculated (isolated molecules, 298.15 K, some bonds left out, ±2 kJ/mol)

### COC1CCC1C(N)=O

bond: radicals formed | enthalpy of homolysis (kJ/mol)
N-H: COC1CCC1C([NH])=O + hydrogen atom ([H]) | 472.1
C-H: COC1[CH]CC1C(N)=O + hydrogen atom ([H]) | 427.1
C-H: COC1C[CH]C1C(N)=O + hydrogen atom ([H]) | 423.4
C-H: CO[C]1CCC1C(N)=O + hydrogen atom ([H]) | 406.5
C-H: [CH2]OC1CCC1C(N)=O + hydrogen atom ([H]) | 405.2
C-H: COC1CC[C]1C(N)=O + hydrogen atom ([H]) | 397.3
C-C: COC1[CH]CC1 + N[C]=O | 380.2
C-O: methoxy radical (C[O]) + NC(=O)C1[CH]CC1 | 380.1
C-O: methyl radical ([CH3]) + NC(=O)C1CCC1[O] | 346.3

### OCn1nccn1

C-H: OCn1n[c]cn1 + hydrogen atom ([H]) | 500.6
O-H: [O]Cn1nccn1 + hydrogen atom ([H]) | 447.6
C-H: O[CH]n1nccn1 + hydrogen atom ([H]) | 380.9
C-O: hydroxyl radical ([OH]) + [CH2]n1nccn1 | 377.5

### N#Cc1ccc(F)[nH]1

C-C: [C]#N + Fc1cc[c][nH]1 | 591.7
C-F: N#Cc1cc[c][nH]1 + fluorine atom ([F]) | 539.0
C-H: N#Cc1c[c]c(F)[nH]1 + hydrogen atom ([H]) | 510.4
C-H: N#Cc1[c]cc(F)[nH]1 + hydrogen atom ([H]) | 505.0
N-H: N#CC1=CC=C(F)[N]1 + hydrogen atom ([H]) | 367.1

### C=NC(=O)CC(=O)OC

C-O: C=NC(=O)C[C]=O + methoxy radical (C[O]) | 421.8
C-H: [CH2]OC(=O)CC(=O)N=C + hydrogen atom ([H]) | 418.1
C-H: [CH]=NC(=O)CC(=O)OC + hydrogen atom ([H]) | 417.8
C-H: C=NC(=O)[CH]C(=O)OC + hydrogen atom ([H]) | 404.8
C-O: C=NC(=O)CC([O])=O + methyl radical ([CH3]) | 374.3
C-C: [CH2]C(=O)N=C + CO[C]=O | 364.7
C-N: C=[N] + COC(=O)C[C]=O | 314.7
C-C: C=N[C]=O + [CH2]C(=O)OC | 273.2

### NC(=O)C(O)C(=O)CF

N-H: [NH]C(=O)C(O)C(=O)CF + hydrogen atom ([H]) | 485.6
O-H: NC(=O)C([O])C(=O)CF + hydrogen atom ([H]) | 464.0
C-N: amino radical ([NH2]) + O=[C]C(O)C(=O)CF | 433.9
C-F: [CH2]C(=O)C(O)C(N)=O + fluorine atom ([F]) | 425.4
C-H: NC(=O)C(O)C(=O)[CH]F + hydrogen atom ([H]) | 376.5
C-O: NC(=O)[CH]C(=O)CF + hydroxyl radical ([OH]) | 368.4
C-C: NC(=O)C(O)[C]=O + [CH2]F | 358.8
C-H: NC(=O)[C](O)C(=O)CF + hydrogen atom ([H]) | 321.7
C-C: NC(=O)[CH]O + O=[C]CF | 301.5
C-C: N[C]=O + O=C([CH]O)CF | 289.3